Proton affinities (computed, gas phase, 298.15 K, machine-learned potential, ±0.5 kcal/mol)

CC(C)c1ncc[nH]1

ion formed,atom,proton affinity (kcal/mol)
CC(C)c1[nH]cc[nH+]1,N,233.0

CCc1c[nH]c(N)n1

ion formed,atom,proton affinity (kcal/mol)
CCc1c[nH]c(N)[nH+]1,N,234.7
CCc1c[nH]c([NH3+])n1,N,203.2

CCc1c[nH]c(O)n1

ion formed,atom,proton affinity (kcal/mol)
CCc1c[nH]c(O)[nH+]1,N,225.4
CCc1c[nH]c([OH2+])n1,O,167.1

CCc1c[nH]cn1

ion formed,atom,proton affinity (kcal/mol)
CCc1c[nH]c[nH+]1,N,230.1

CCc1nc(F)c[nH]1

ion formed,atom,proton affinity (kcal/mol)
CCc1[nH]cc(F)[nH+]1,N,221.8

CCc1nc(N)c[nH]1

ion formed,atom,proton affinity (kcal/mol)
CCc1[nH]cc(N)[nH+]1,N,233.7
CCc1nc([NH3+])c[nH]1,N,216.9